Calculated proton affinities (isolated molecules, 298.15 K, ±0.02 eV):

C=CC(NC(C)=O)OC(C)=O

| ion formed | atom | proton affinity (eV) |
| --- | --- | --- |
| C=CC(NC(C)=[OH+])OC(C)=O | O | 9.561 |

C=CC(O)OC(=O)CC=O

| ion formed | atom | proton affinity (eV) |
| --- | --- | --- |
| C=CC(O)OC(=[OH+])CC=O | O | 8.857 |
| C=CC([OH2+])OC(=O)CC=O | O | 8.484 |

C=CC(O)OC(=O)CCC#N

| ion formed | atom | proton affinity (eV) |
| --- | --- | --- |
| C=CC(O)OC(=[OH+])CCC#N | O | 8.577 |
| C=CC([OH2+])OC(=O)CCC#N | O | 8.451 |
| C=CC(O)OC(=O)CCC#[NH+] | N | 8.392 |

C=CC(O)OC(=O)CCN

| ion formed | atom | proton affinity (eV) |
| --- | --- | --- |
| C=CC(O)OC(=O)CC[NH3+] | N | 9.713 |

C=CC(O)OC(=O)Cc1ccc([N+](=O)[O-])cc1

| ion formed | atom | proton affinity (eV) |
| --- | --- | --- |
| C=CC(O)OC(=[OH+])Cc1ccc([N+](=O)[O-])cc1 | O | 8.585 |

C=CC(OC(=O)CC#N)C1CC1

| ion formed | atom | proton affinity (eV) |
| --- | --- | --- |
| C=CC(OC(=[OH+])CC#N)C1CC1 | O | 8.466 |
| C=CC(OC(=O)CC#[NH+])C1CC1 | N | 8.269 |